**Heats of reaction (calculated, isolated molecules, 298.15 K, ±3 kJ/mol)**

| reaction | heat of reaction (kJ/mol) |
| --- | --- |
| C1Cc2nsnc2N1 + ClCl (chlorine) = ClC1Cc2nsnc2N1 + Cl (hydrogen chloride) | -137.0 |
| C1Cc2nsnc2N1 + ClCl (chlorine) = ClC1CNc2nsnc21 + Cl (hydrogen chloride) | -112.9 |
| OC1CCCC(O)O1 = OC1CCC=CO1 + O (water) | 55.7 |
| OC1CCCC(O)O1 + ClCl (chlorine) = OC1CCC(Cl)C(O)O1 + Cl (hydrogen chloride) | -122.8 |
| OC1CCCC(O)O1 = O=C1CCCC(O)O1 + [H][H] (hydrogen) | 30.9 |
| OC1CCCC(O)O1 + ClCl (chlorine) = OC1CC(Cl)CC(O)O1 + Cl (hydrogen chloride) | -128.3 |
| COC(Br)CO = COC=CO + Br (hydrogen bromide) | 71.1 |
| COC(Br)CO + C (methane) = CO (methanol) + COC(C)Br | 23.9 |
| COC(Br)CO = C=C(Br)OC + O (water) | 50.5 |
| COC(Br)CO + ClCl (chlorine) = COC(Br)C(O)Cl + Cl (hydrogen chloride) | -130.3 |
| FC(F)(F)c1ccns1 + ClCl (chlorine) = FC(F)(F)c1cc(Cl)ns1 + Cl (hydrogen chloride) | -116.2 |
| FC(F)(F)c1ccns1 + O[N+](=O)[O-] (nitric acid) = O=[N+]([O-])c1cnsc1C(F)(F)F + O (water) | -88.2 |
| FC(F)(F)c1ccns1 + C (methane) = Cc1ccns1 + FC(F)F (fluoroform) | 3.4 |
| FC(F)(F)c1ccns1 + O[N+](=O)[O-] (nitric acid) = O=[N+]([O-])c1cc(C(F)(F)F)sn1 + O (water) | -99.0 |